Relaxed molecules, calculated positions (bohr). Atoms in the order of the SMILES, hydrogens last

C=CCc1cc(-c2ccncc2)[nH]n1

atom x y z
C1 4.330 6.804 -2.638
C2 2.450 5.447 -3.619
C3 -0.205 5.462 -2.631
C4 -1.012 2.904 -1.733
C5 0.254 1.283 -0.037
C6 -1.261 -0.833 0.147
C7 -0.968 -3.168 1.582
C8 -2.155 -5.409 0.866
C9 -1.804 -7.565 2.319
N10 -0.364 -7.651 4.389
C11 0.779 -5.499 5.056
C12 0.537 -3.242 3.745
N13 -3.259 -0.389 -1.393
N14 -3.159 1.874 -2.543
H15 4.015 8.042 -1.039
H16 6.217 6.722 -3.408
H17 2.816 4.213 -5.214
H18 -0.347 6.824 -1.087
H19 -1.525 6.045 -4.101
H20 2.050 1.595 0.863
H21 -3.300 -5.514 -0.825
H22 -2.714 -9.317 1.786
H23 1.941 -5.587 6.736
H24 1.482 -1.560 4.413
H25 -4.796 -1.474 -1.630

Double bond: C1=C2
Aromatic bonds: C4:C5, C4:N14, C5:C6, C6:N13, C7:C8, C7:C12, C8:C9, C9:N10, N10:C11, C11:C12, N13:N14

Angles: C1–C2–C3 124°, C2–C3–C4 112°, C3–C4–C5 128°, C3–C4–N14 121°, C5–C4–N14 111°, C4–C5–C6 105°, C5–C6–C7 131°, C5–C6–N13 106°, C7–C6–N13 123°, C6–C7–C8 122°, C6–C7–C12 121°, C8–C7–C12 117°, C7–C8–C9 119°, C8–C9–N10 124°, C9–N10–C11 116°, N10–C11–C12 124°, C7–C12–C11 119°, C6–N13–N14 113°, C4–N14–N13 105°

O[C@H]1N[C@@H]1Br

atom x y z
O1 -1.622 -3.002 -0.402
C2 -0.671 -0.618 -0.863
N3 -1.019 1.237 1.127
C4 1.530 0.422 0.488
Br5 3.711 2.706 -1.263
H6 -2.117 -3.043 1.345
H7 -0.928 -0.060 -2.812
H8 -1.420 2.985 0.463
H9 2.535 -0.630 1.916

Angles: O1–C2–N3 116°, O1–C2–C4 123°, N3–C2–C4 60°, C2–N3–C4 61°, C2–C4–N3 59°, C2–C4–Br5 119°, N3–C4–Br5 119°

O[C@@H](CBr)[C@H](O)Oc1ccccc1

atom x y z
O1 -6.091 -0.922 -0.519
C2 -4.505 0.508 -2.146
C3 -4.661 3.276 -1.436
Br4 -2.778 5.357 -3.799
C5 -1.846 -0.589 -2.025
O6 -1.861 -3.117 -2.738
O7 -1.091 -0.253 0.518
C8 1.430 -0.507 1.086
C9 3.184 -1.622 -0.523
C10 5.702 -1.754 0.236
C11 6.462 -0.818 2.565
C12 4.679 0.268 4.163
C13 2.169 0.431 3.429
H14 -5.341 -0.853 1.139
H15 -5.227 0.225 -4.051
H16 -3.853 3.619 0.419
H17 -6.604 3.916 -1.510
H18 -0.543 0.394 -3.279
H19 -3.325 -3.876 -1.963
H20 2.607 -2.424 -2.306
H21 7.067 -2.618 -1.013
H22 8.420 -0.939 3.133
H23 5.244 1.006 5.983
H24 0.763 1.290 4.638

Aromatic bonds: C8:C9, C8:C13, C9:C10, C10:C11, C11:C12, C12:C13

Angles: O1–C2–C3 109°, O1–C2–C5 108°, C3–C2–C5 114°, C2–C3–Br4 111°, C2–C5–O6 110°, C2–C5–O7 105°, O6–C5–O7 112°, C5–O7–C8 118°, O7–C8–C9 124°, O7–C8–C13 116°, C9–C8–C13 121°, C8–C9–C10 119°, C9–C10–C11 121°, C10–C11–C12 119°, C11–C12–C13 120°, C8–C13–C12 120°